Computed proton affinities (isolated molecules, 298.15 K, machine-learned potential, ±2 kJ/mol)

COCN(C)C(=O)CN

ion formed	atom	proton affinity (kJ/mol)
COCN(C)C(=O)C[NH3+]	N	947.4
COCN(C)C(=[OH+])CN	O	946.6

COCN(C)C(=O)CNC(C)=O

ion formed	atom	proton affinity (kJ/mol)
COCN(C)C(=O)CNC(C)=[OH+]	O	942.0
COCN(C)C(=[OH+])CNC(C)=O	O	940.8

COCN(C)C(=O)CO

ion formed	atom	proton affinity (kJ/mol)
COCN(C)C(=[OH+])CO	O	903.7

COCN(C)C(=O)COC(F)(F)F

ion formed	atom	proton affinity (kJ/mol)
COCN(C)C(=[OH+])COC(F)(F)F	O	887.9

COCN(C)C(=O)CSC

ion formed	atom	proton affinity (kJ/mol)
COCN(C)C(=[OH+])CSC	O	914.3

COc1ccc(CC(=O)N(C)CC2CCC2)cc1

ion formed	atom	proton affinity (kJ/mol)
COc1ccc(CC(=[OH+])N(C)CC2CCC2)cc1	O	956.6
C[OH+]c1ccc(CC(=O)N(C)CC2CCC2)cc1	O	801.2

COc1ccc(CC(=O)N(C)CCF)cc1

ion formed	atom	proton affinity (kJ/mol)
COc1ccc(CC(=[OH+])N(C)CCF)cc1	O	943.4
C[OH+]c1ccc(CC(=O)N(C)CCF)cc1	O	801.1

COc1ccc(CN(C)C(=O)COC(C)=O)cc1

ion formed	atom	proton affinity (kJ/mol)
COc1ccc(CN(C)C(=[OH+])COC(C)=O)cc1	O	938.4
C[OH+]c1ccc(CN(C)C(=O)COC(C)=O)cc1	O	803.6

CSCC(=O)N(C)C

ion formed	atom	proton affinity (kJ/mol)
CSCC(=[OH+])N(C)C	O	929.5

CSCC(=O)N(C)CBr

ion formed	atom	proton affinity (kJ/mol)
CSCC(=[OH+])N(C)CBr	O	897.0

CSCC(=O)N(C)CC#N

ion formed	atom	proton affinity (kJ/mol)
CSCC(=[OH+])N(C)CC#N	O	884.2

CSCC(=O)N(C)CC(C)C

ion formed	atom	proton affinity (kJ/mol)
CSCC(=[OH+])N(C)CC(C)C	O	936.8